Calculated reaction enthalpies from bond strengths (isolated molecules, 298.15 K, bond dissociation enthalpies in kJ/mol, ±2 kJ/mol)

COC(=O)C(=O)P(C)C + chlorine, ClCl → hydrogen chloride, Cl + COC(=O)C(=O)P(C)CCl
Broken: H-C in COC(=O)C(=O)P(C)C 410.2, Cl-Cl in chlorine, ClCl 242.0
Formed: H-Cl in hydrogen chloride, Cl 431.1, C-Cl in COC(=O)C(=O)P(C)CCl 334.8
ΔH = 652.2 - 765.9 = -113.7 kJ/mol

CC=CCC(=O)OC + hydrogen peroxide, OO → water, O + CC=CC(O)C(=O)OC
Broken: H-C in CC=CCC(=O)OC 337.2, O-O in hydrogen peroxide, OO 209.5
Formed: H-O in water, O 496.4, C-O in CC=CC(O)C(=O)OC 319.4
ΔH = 546.7 - 815.8 = -269.1 kJ/mol

NC(=O)c1conn1 + methane, C → CC(=O)c1conn1 + ammonia, N
Broken: C-N in NC(=O)c1conn1 432.0, C-H in methane, C 438.0
Formed: C-C in CC(=O)c1conn1 370.4, N-H in ammonia, N 448.6
ΔH = 870.0 - 819.0 = 51.0 kJ/mol